Bond strengths (computed, isolated molecules, 298.15 K, some bonds left out, from a machine-learned potential, ±2 kJ/mol)

**CP(C)CC(O)(O)CC(=O)O**

{"bond": "O-H", "radicals_formed": "CP(C)CC(O)(O)CC([O])=O + [H]", "bond_dissociation_enthalpy_kj_per_mol": 466.2}
{"bond": "C-O", "radicals_formed": "CP(C)CC(O)(O)C[C]=O + [OH]", "bond_dissociation_enthalpy_kj_per_mol": 462.9}
{"bond": "O-H", "radicals_formed": "CP(C)CC([O])(O)CC(=O)O + [H]", "bond_dissociation_enthalpy_kj_per_mol": 460.5}
{"bond": "C-O", "radicals_formed": "CP(C)C[C](O)CC(=O)O + [OH]", "bond_dissociation_enthalpy_kj_per_mol": 415.6}
{"bond": "C-H", "radicals_formed": "CP(C)CC(O)(O)[CH]C(=O)O + [H]", "bond_dissociation_enthalpy_kj_per_mol": 412.0}
{"bond": "C-H", "radicals_formed": "[CH2]P(C)CC(O)(O)CC(=O)O + [H]", "bond_dissociation_enthalpy_kj_per_mol": 410.3}
{"bond": "C-H", "radicals_formed": "CP(C)[CH]C(O)(O)CC(=O)O + [H]", "bond_dissociation_enthalpy_kj_per_mol": 407.5}
{"bond": "C-C", "radicals_formed": "[CH2]C(O)(O)CP(C)C + O=[C]O", "bond_dissociation_enthalpy_kj_per_mol": 400.7}
{"bond": "C-C", "radicals_formed": "CP(C)C[C](O)O + [CH2]C(=O)O", "bond_dissociation_enthalpy_kj_per_mol": 361.9}
{"bond": "C-C", "radicals_formed": "[CH2]P(C)C + O=C(O)C[C](O)O", "bond_dissociation_enthalpy_kj_per_mol": 350.9}
{"bond": "C-P", "radicals_formed": "C[P]C + [CH2]C(O)(O)CC(=O)O", "bond_dissociation_enthalpy_kj_per_mol": 317.9}
{"bond": "C-P", "radicals_formed": "[CH3] + C[P]CC(O)(O)CC(=O)O", "bond_dissociation_enthalpy_kj_per_mol": 316.7}

**CP(C)CC(O)O**

{"bond": "O-H", "radicals_formed": "CP(C)CC([O])O + [H]", "bond_dissociation_enthalpy_kj_per_mol": 449.2}
{"bond": "C-O", "radicals_formed": "CP(C)C[CH]O + [OH]", "bond_dissociation_enthalpy_kj_per_mol": 416.6}
{"bond": "C-H", "radicals_formed": "CP(C)[CH]C(O)O + [H]", "bond_dissociation_enthalpy_kj_per_mol": 408.2}
{"bond": "C-H", "radicals_formed": "[CH2]P(C)CC(O)O + [H]", "bond_dissociation_enthalpy_kj_per_mol": 406.8}
{"bond": "C-H", "radicals_formed": "CP(C)C[C](O)O + [H]", "bond_dissociation_enthalpy_kj_per_mol": 399.3}
{"bond": "C-C", "radicals_formed": "[CH2]P(C)C + O[CH]O", "bond_dissociation_enthalpy_kj_per_mol": 365.6}
{"bond": "C-P", "radicals_formed": "[CH3] + C[P]CC(O)O", "bond_dissociation_enthalpy_kj_per_mol": 317.9}
{"bond": "C-P", "radicals_formed": "C[P]C + [CH2]C(O)O", "bond_dissociation_enthalpy_kj_per_mol": 315.7}

**CS(=O)(=O)C(O)(O)Cc1ccc(Cl)cc1**

{"bond": "C-H", "radicals_formed": "CS(=O)(=O)C(O)(O)Cc1c[c]c(Cl)cc1 + [H]", "bond_dissociation_enthalpy_kj_per_mol": 479.7}
{"bond": "C-H", "radicals_formed": "CS(=O)(=O)C(O)(O)Cc1[c]cc(Cl)cc1 + [H]", "bond_dissociation_enthalpy_kj_per_mol": 474.6}
{"bond": "C-C", "radicals_formed": "[CH2]C(O)(O)S(C)(=O)=O + Clc1cc[c]cc1", "bond_dissociation_enthalpy_kj_per_mol": 443.5}
{"bond": "C-H", "radicals_formed": "[CH2]S(=O)(=O)C(O)(O)Cc1ccc(Cl)cc1 + [H]", "bond_dissociation_enthalpy_kj_per_mol": 436.7}
{"bond": "C-Cl", "radicals_formed": "CS(=O)(=O)C(O)(O)Cc1cc[c]cc1 + [Cl]", "bond_dissociation_enthalpy_kj_per_mol": 406.1}
{"bond": "C-O", "radicals_formed": "CS(=O)(=O)[C](O)Cc1ccc(Cl)cc1 + [OH]", "bond_dissociation_enthalpy_kj_per_mol": 399.8}
{"bond": "C-H", "radicals_formed": "CS(=O)(=O)C(O)(O)[CH]c1ccc(Cl)cc1 + [H]", "bond_dissociation_enthalpy_kj_per_mol": 381.5}
{"bond": "C-C", "radicals_formed": "CS(=O)(=O)[C](O)O + [CH2]c1ccc(Cl)cc1", "bond_dissociation_enthalpy_kj_per_mol": 324.8}
{"bond": "C-S", "radicals_formed": "[CH3] + O=[S](=O)C(O)(O)Cc1ccc(Cl)cc1", "bond_dissociation_enthalpy_kj_per_mol": 295.6}
{"bond": "C-S", "radicals_formed": "C[S](=O)=O + O[C](O)Cc1ccc(Cl)cc1", "bond_dissociation_enthalpy_kj_per_mol": 285.5}

**CS(=O)(=O)C(O)(O)Cc1ccc([N+](=O)[O-])cc1**

{"bond": "C-H", "radicals_formed": "CS(=O)(=O)C(O)(O)Cc1c[c]c([N+](=O)[O-])cc1 + [H]", "bond_dissociation_enthalpy_kj_per_mol": 483.9}
{"bond": "C-H", "radicals_formed": "CS(=O)(=O)C(O)(O)Cc1[c]cc([N+](=O)[O-])cc1 + [H]", "bond_dissociation_enthalpy_kj_per_mol": 479.2}
{"bond": "C-C", "radicals_formed": "[CH2]C(O)(O)S(C)(=O)=O + O=[N+]([O-])c1cc[c]cc1", "bond_dissociation_enthalpy_kj_per_mol": 442.0}
{"bond": "C-H", "radicals_formed": "[CH2]S(=O)(=O)C(O)(O)Cc1ccc([N+](=O)[O-])cc1 + [H]", "bond_dissociation_enthalpy_kj_per_mol": 439.2}
{"bond": "C-O", "radicals_formed": "CS(=O)(=O)[C](O)Cc1ccc([N+](=O)[O-])cc1 + [OH]", "bond_dissociation_enthalpy_kj_per_mol": 400.1}
{"bond": "C-H", "radicals_formed": "CS(=O)(=O)C(O)(O)[CH]c1ccc([N+](=O)[O-])cc1 + [H]", "bond_dissociation_enthalpy_kj_per_mol": 384.8}
{"bond": "C-C", "radicals_formed": "CS(=O)(=O)[C](O)O + [CH2]c1ccc([N+](=O)[O-])cc1", "bond_dissociation_enthalpy_kj_per_mol": 320.7}
{"bond": "C-N", "radicals_formed": "CS(=O)(=O)C(O)(O)Cc1cc[c]cc1 + O=[N+][O-]", "bond_dissociation_enthalpy_kj_per_mol": 307.1}
{"bond": "C-S", "radicals_formed": "[CH3] + O=[N+]([O-])c1ccc(CC(O)(O)[S](=O)=O)cc1", "bond_dissociation_enthalpy_kj_per_mol": 296.2}
{"bond": "C-S", "radicals_formed": "C[S](=O)=O + O=[N+]([O-])c1ccc(C[C](O)O)cc1", "bond_dissociation_enthalpy_kj_per_mol": 289.8}

**CS(=O)(=O)CC(O)(O)c1ccccc1**

{"bond": "C-H", "radicals_formed": "CS(=O)(=O)CC(O)(O)c1cc[c]cc1 + [H]", "bond_dissociation_enthalpy_kj_per_mol": 472.8}
{"bond": "C-H", "radicals_formed": "CS(=O)(=O)CC(O)(O)c1[c]cccc1 + [H]", "bond_dissociation_enthalpy_kj_per_mol": 472.7}
{"bond": "C-H", "radicals_formed": "CS(=O)(=O)CC(O)(O)c1c[c]ccc1 + [H]", "bond_dissociation_enthalpy_kj_per_mol": 471.9}
{"bond": "O-H", "radicals_formed": "CS(=O)(=O)CC([O])(O)c1ccccc1 + [H]", "bond_dissociation_enthalpy_kj_per_mol": 460.4}
{"bond": "C-H", "radicals_formed": "[CH2]S(=O)(=O)CC(O)(O)c1ccccc1 + [H]", "bond_dissociation_enthalpy_kj_per_mol": 437.8}
{"bond": "C-H", "radicals_formed": "CS(=O)(=O)[CH]C(O)(O)c1ccccc1 + [H]", "bond_dissociation_enthalpy_kj_per_mol": 434.1}
{"bond": "C-C", "radicals_formed": "CS(=O)(=O)C[C](O)O + [c]1ccccc1", "bond_dissociation_enthalpy_kj_per_mol": 417.2}
{"bond": "C-O", "radicals_formed": "CS(=O)(=O)C[C](O)c1ccccc1 + [OH]", "bond_dissociation_enthalpy_kj_per_mol": 366.4}
{"bond": "C-C", "radicals_formed": "[CH2]S(C)(=O)=O + O[C](O)c1ccccc1", "bond_dissociation_enthalpy_kj_per_mol": 354.3}
{"bond": "C-S", "radicals_formed": "C[S](=O)=O + [CH2]C(O)(O)c1ccccc1", "bond_dissociation_enthalpy_kj_per_mol": 318.6}
{"bond": "C-S", "radicals_formed": "[CH3] + O=[S](=O)CC(O)(O)c1ccccc1", "bond_dissociation_enthalpy_kj_per_mol": 306.6}

**CS(=O)C(O)(O)CC(F)F**

{"bond": "C-F", "radicals_formed": "CS(=O)C(O)(O)C[CH]F + [F]", "bond_dissociation_enthalpy_kj_per_mol": 506.2}
{"bond": "C-H", "radicals_formed": "CS(=O)C(O)(O)C[C](F)F + [H]", "bond_dissociation_enthalpy_kj_per_mol": 431.9}
{"bond": "C-H", "radicals_formed": "CS(=O)C(O)(O)[CH]C(F)F + [H]", "bond_dissociation_enthalpy_kj_per_mol": 423.1}
{"bond": "C-H", "radicals_formed": "[CH2]S(=O)C(O)(O)CC(F)F + [H]", "bond_dissociation_enthalpy_kj_per_mol": 422.1}
{"bond": "C-O", "radicals_formed": "CS(=O)[C](O)CC(F)F + [OH]", "bond_dissociation_enthalpy_kj_per_mol": 404.9}
{"bond": "C-C", "radicals_formed": "[CH2]C(O)(O)S(C)=O + F[CH]F", "bond_dissociation_enthalpy_kj_per_mol": 395.9}
{"bond": "C-C", "radicals_formed": "CS(=O)[C](O)O + [CH2]C(F)F", "bond_dissociation_enthalpy_kj_per_mol": 375.9}
{"bond": "C-S", "radicals_formed": "[CH3] + O=[S]C(O)(O)CC(F)F", "bond_dissociation_enthalpy_kj_per_mol": 242.4}
{"bond": "C-S", "radicals_formed": "C[S]=O + O[C](O)CC(F)F", "bond_dissociation_enthalpy_kj_per_mol": 220.3}

**CS(=O)CC(O)(O)C1CO1**

{"bond": "O-H", "radicals_formed": "CS(=O)CC([O])(O)C1CO1 + [H]", "bond_dissociation_enthalpy_kj_per_mol": 459.7}
{"bond": "C-H", "radicals_formed": "CS(=O)CC(O)(O)[C]1CO1 + [H]", "bond_dissociation_enthalpy_kj_per_mol": 439.5}
{"bond": "C-H", "radicals_formed": "CS(=O)CC(O)(O)C1[CH]O1 + [H]", "bond_dissociation_enthalpy_kj_per_mol": 438.6}
{"bond": "C-H", "radicals_formed": "[CH2]S(=O)CC(O)(O)C1CO1 + [H]", "bond_dissociation_enthalpy_kj_per_mol": 426.0}
{"bond": "C-H", "radicals_formed": "CS(=O)[CH]C(O)(O)C1CO1 + [H]", "bond_dissociation_enthalpy_kj_per_mol": 423.6}
{"bond": "C-O", "radicals_formed": "CS(=O)C[C](O)C1CO1 + [OH]", "bond_dissociation_enthalpy_kj_per_mol": 403.9}
{"bond": "C-C", "radicals_formed": "CS(=O)C[C](O)O + [CH]1CO1", "bond_dissociation_enthalpy_kj_per_mol": 383.0}
{"bond": "C-C", "radicals_formed": "[CH2]S(C)=O + O[C](O)C1CO1", "bond_dissociation_enthalpy_kj_per_mol": 375.8}
{"bond": "C-S", "radicals_formed": "C[S]=O + [CH2]C(O)(O)C1CO1", "bond_dissociation_enthalpy_kj_per_mol": 238.3}
{"bond": "C-S", "radicals_formed": "[CH3] + O=[S]CC(O)(O)C1CO1", "bond_dissociation_enthalpy_kj_per_mol": 233.0}

**CS(=O)CC(O)(O)c1ccccc1**

{"bond": "C-H", "radicals_formed": "CS(=O)CC(O)(O)c1[c]cccc1 + [H]", "bond_dissociation_enthalpy_kj_per_mol": 474.1}
{"bond": "C-H", "radicals_formed": "CS(=O)CC(O)(O)c1cc[c]cc1 + [H]", "bond_dissociation_enthalpy_kj_per_mol": 472.2}
{"bond": "C-H", "radicals_formed": "CS(=O)CC(O)(O)c1c[c]ccc1 + [H]", "bond_dissociation_enthalpy_kj_per_mol": 471.2}
{"bond": "O-H", "radicals_formed": "CS(=O)CC([O])(O)c1ccccc1 + [H]", "bond_dissociation_enthalpy_kj_per_mol": 454.7}
{"bond": "C-H", "radicals_formed": "CS(=O)[CH]C(O)(O)c1ccccc1 + [H]", "bond_dissociation_enthalpy_kj_per_mol": 426.2}
{"bond": "C-H", "radicals_formed": "[CH2]S(=O)CC(O)(O)c1ccccc1 + [H]", "bond_dissociation_enthalpy_kj_per_mol": 425.6}
{"bond": "C-C", "radicals_formed": "CS(=O)C[C](O)O + [c]1ccccc1", "bond_dissociation_enthalpy_kj_per_mol": 410.8}
{"bond": "C-O", "radicals_formed": "CS(=O)C[C](O)c1ccccc1 + [OH]", "bond_dissociation_enthalpy_kj_per_mol": 358.5}
{"bond": "C-C", "radicals_formed": "[CH2]S(C)=O + O[C](O)c1ccccc1", "bond_dissociation_enthalpy_kj_per_mol": 343.7}
{"bond": "C-S", "radicals_formed": "C[S]=O + [CH2]C(O)(O)c1ccccc1", "bond_dissociation_enthalpy_kj_per_mol": 245.9}
{"bond": "C-S", "radicals_formed": "[CH3] + O=[S]CC(O)(O)c1ccccc1", "bond_dissociation_enthalpy_kj_per_mol": 234.2}